Conformers, computed (gas phase, atoms numbered as in the SMILES, hydrogens last, machine-learned potential, ±0.1 kcal/mol)

**NNC[C@@H](CS)N1CO[C@@H]2SC[C@H](/C=N\O)[C@H]2C1**

conformer: shape | relative energy (kcal/mol)
1: H19-N1-N2-C3 -32°; N1-N2-C3-C4 171°; N2-C3-C4-C5 173°; C3-C4-C5-S6 -175°; C4-C5-S6-H27 62°; C4 on N7 equatorial; S11 on C10 equatorial; C13 on C17 equatorial | 0.00
2: H19-N1-N2-C3 -87°; N1-N2-C3-C4 175°; N2-C3-C4-C5 174°; C3-C4-C5-S6 -160°; C4-C5-S6-H27 -85°; C4 on N7 axial; S11 on C10 equatorial; C13 on C17 equatorial | 0.04
3: H19-N1-N2-C3 -151°; N1-N2-C3-C4 -58°; N2-C3-C4-C5 -178°; C3-C4-C5-S6 -171°; C4-C5-S6-H27 -76°; C4 on N7 equatorial; S11 on C10 equatorial; C13 on C17 equatorial | 0.39
4: H19-N1-N2-C3 83°; N1-N2-C3-C4 173°; N2-C3-C4-C5 156°; C3-C4-C5-S6 52°; C4-C5-S6-H27 -173°; C4 on N7 axial; S11 on C10 equatorial; C13 on C17 equatorial; hydrogen bond N2-H···O9 2.16 Å | 1.60
5: H19-N1-N2-C3 169°; N1-N2-C3-C4 164°; N2-C3-C4-C5 165°; C3-C4-C5-S6 56°; C4-C5-S6-H27 70°; C4 on N7 axial; S11 on C10 equatorial; C13 on C17 equatorial | 2.10

**NNC[C@@](Cc1ccccn1)(c1nnn[nH]1)[C@@H]1CCCCO1**

1: H23-N1-N2-C3 92°; N1-N2-C3-C4 -79°; N2-C3-C4-C5 -44°; C3-C4-C5-C6 -163°; C4-C5-C6-C7 102°; C4 on C17 equatorial; hydrogen bond N16-H···N11 1.86 Å | 0.00
2: H23-N1-N2-C3 90°; N1-N2-C3-C4 -90°; N2-C3-C4-C5 -59°; C3-C4-C5-C6 -176°; C4-C5-C6-C7 -100°; C4 on C17 equatorial; hydrogen bond N16-H···O22 2.03 Å | 1.79
3: H23-N1-N2-C3 -25°; N1-N2-C3-C4 -74°; N2-C3-C4-C5 -46°; C3-C4-C5-C6 82°; C4-C5-C6-C7 -101°; C4 on C17 equatorial; hydrogen bond N16-H···N11 1.94 Å | 1.90
4: H23-N1-N2-C3 -94°; N1-N2-C3-C4 77°; N2-C3-C4-C5 65°; C3-C4-C5-C6 -173°; C4-C5-C6-C7 103°; C4 on C17 equatorial; hydrogen bond N1-H···O22 2.17 Å; hydrogen bond N16-H···N11 1.86 Å | 2.31
5: H23-N1-N2-C3 -85°; N1-N2-C3-C4 166°; N2-C3-C4-C5 170°; C3-C4-C5-C6 -158°; C4-C5-C6-C7 115°; C4 on C17 equatorial; hydrogen bond N2-H···N13 2.25 Å; hydrogen bond N16-H···N11 1.89 Å | 3.20

**NNC[C@@](Cc1ccccn1)(c1nnn[nH]1)[C@H]1CCCCO1**

1: H23-N1-N2-C3 -176°; N1-N2-C3-C4 59°; N2-C3-C4-C5 159°; C3-C4-C5-C6 56°; C4-C5-C6-C7 87°; C4 on C17 equatorial; hydrogen bond N16-H···O22 2.06 Å | 0.00
2: H23-N1-N2-C3 -37°; N1-N2-C3-C4 178°; N2-C3-C4-C5 -66°; C3-C4-C5-C6 85°; C4-C5-C6-C7 90°; hydrogen bond N2-H···N11 2.05 Å | 1.66
3: H23-N1-N2-C3 82°; N1-N2-C3-C4 179°; N2-C3-C4-C5 -174°; C3-C4-C5-C6 48°; C4-C5-C6-C7 83°; hydrogen bond N2-H···O22 2.04 Å | 2.98
4: H23-N1-N2-C3 80°; N1-N2-C3-C4 92°; N2-C3-C4-C5 169°; C3-C4-C5-C6 54°; C4-C5-C6-C7 86°; hydrogen bond N2-H···O22 1.96 Å | 3.20
5: H23-N1-N2-C3 159°; N1-N2-C3-C4 179°; N2-C3-C4-C5 56°; C3-C4-C5-C6 -162°; C4-C5-C6-C7 108°; hydrogen bond N2-H···O22 2.19 Å; hydrogen bond N16-H···N11 1.84 Å | 3.89

**NNC[C@@H](O)Cc1ccccc1CCO**

1: H16-N1-N2-C3 -153°; N1-N2-C3-C4 81°; N2-C3-C4-O5 72°; C3-C4-O5-H22 -55°; C3-C4-C6-C7 63° | 0.00
2: H16-N1-N2-C3 157°; N1-N2-C3-C4 -162°; N2-C3-C4-O5 167°; C3-C4-O5-H22 -70°; C3-C4-C6-C7 50° | 0.40
3: H16-N1-N2-C3 -35°; N1-N2-C3-C4 64°; N2-C3-C4-O5 55°; C3-C4-O5-H22 -165°; C3-C4-C6-C7 162°; hydrogen bond O5-H···O15 1.85 Å | 0.41
4: H16-N1-N2-C3 84°; N1-N2-C3-C4 174°; N2-C3-C4-O5 -60°; C3-C4-O5-H22 177°; C3-C4-C6-C7 -180°; hydrogen bond O5-H···O15 2.22 Å; hydrogen bond O15-H···O5 2.29 Å | 1.38
5: H16-N1-N2-C3 -32°; N1-N2-C3-C4 -173°; N2-C3-C4-O5 56°; C3-C4-O5-H22 -39°; C3-C4-C6-C7 174° | 2.26

**NNC[C@@]1(OC(=O)[C@@H]2CCCCN2)CCCC[C@@H]1F**

1: H20-N1-N2-C3 -160°; N1-N2-C3-C4 180°; N2-C3-C4-O5 56°; C3-C4-O5-C6 64°; C4-O5-C6-O7 -3°; C3 on C4 axial; O5 on C4 equatorial; F19 on C18 axial; C6 on C8 equatorial | 0.00
2: H20-N1-N2-C3 161°; N1-N2-C3-C4 179°; N2-C3-C4-O5 -50°; C3-C4-O5-C6 -61°; C4-O5-C6-O7 2°; C3 on C4 axial; O5 on C4 equatorial; F19 on C18 axial; C6 on C8 axial | 2.44
3: H20-N1-N2-C3 16°; N1-N2-C3-C4 84°; N2-C3-C4-O5 -149°; C3-C4-O5-C6 67°; C4-O5-C6-O7 -2°; C3 on C4 axial; O5 on C4 equatorial; F19 on C18 axial; C6 on C8 equatorial | 2.77
4: H20-N1-N2-C3 -154°; N1-N2-C3-C4 -172°; N2-C3-C4-O5 -47°; C3-C4-O5-C6 83°; C4-O5-C6-O7 -1°; C3 on C4 axial; O5 on C4 equatorial; F19 on C18 axial; C6 on C8 equatorial; hydrogen bond N2-H···O7 2.23 Å | 4.08
5: H20-N1-N2-C3 59°; N1-N2-C3-C4 171°; N2-C3-C4-O5 -57°; C3-C4-O5-C6 -69°; C4-O5-C6-O7 6°; C3 on C4 axial; O5 on C4 equatorial; F19 on C18 axial; C6 on C8 axial | 5.28

**NNC[C@@]1(OC(=O)[C@H]2CCCCN2)CCCC[C@@H]1F**

1: H20-N1-N2-C3 -156°; N1-N2-C3-C4 91°; N2-C3-C4-O5 50°; C3-C4-O5-C6 57°; C4-O5-C6-O7 3°; C3 on C4 axial; O5 on C4 equatorial; F19 on C18 axial; C6 on C8 equatorial | 0.00
2: H20-N1-N2-C3 -146°; N1-N2-C3-C4 -83°; N2-C3-C4-O5 -85°; C3-C4-O5-C6 70°; C4-O5-C6-O7 -2°; C3 on C4 axial; O5 on C4 equatorial; F19 on C18 axial; C6 on C8 equatorial; hydrogen bond N2-H···O7 2.01 Å | 1.10
3: H20-N1-N2-C3 -133°; N1-N2-C3-C4 81°; N2-C3-C4-O5 52°; C3-C4-O5-C6 -86°; C4-O5-C6-O7 1°; C3 on C4 axial; O5 on C4 equatorial; F19 on C18 axial; C6 on C8 equatorial | 1.55
4: H20-N1-N2-C3 85°; N1-N2-C3-C4 163°; N2-C3-C4-O5 159°; C3-C4-O5-C6 58°; C4-O5-C6-O7 2° | 3.94
5: H20-N1-N2-C3 84°; N1-N2-C3-C4 174°; N2-C3-C4-O5 -50°; C3-C4-O5-C6 -61°; C4-O5-C6-O7 5° | 4.46